Geometry and vibrations, calculated (isolated molecules, Å, at the energy minimum)

**CNN(c1cocn1)[P@@](C)COC, C7H14N3O2P**

27
C7H14N3O2P
C 0.7542 -0.6747 1.8216
N 0.1890 -1.4317 0.7055
N 0.3614 -0.7573 -0.5282
C 1.6634 -0.4923 -0.9388
C 2.1706 0.5097 -1.6985
O 3.5111 0.2513 -1.8770
C 3.7273 -0.8737 -1.1822
N 2.6853 -1.3736 -0.6061
P -0.9725 -0.0667 -1.3325
C -2.1253 -1.4861 -1.3828
C -1.8162 0.8227 0.0415
O -1.0677 1.9709 0.3730
C -1.6585 2.6803 1.4386
H 0.5901 -1.2486 2.7321
H 1.8241 -0.4810 1.7116
H 0.2334 0.2772 1.8994
H 0.6766 -2.3164 0.6220
H 1.7637 1.3789 -2.1744
H 4.7329 -1.2532 -1.1632
H -1.7592 -2.2148 -2.1036
H -3.1040 -1.1385 -1.7147
H -2.2139 -1.9567 -0.4045
H -1.9226 0.1587 0.9095
H -2.8232 1.0964 -0.3029
H -1.0322 3.5444 1.6413
H -1.7216 2.0585 2.3375
H -2.6660 3.0164 1.1759

Frequencies (harmonic, cm-1): 23, 50, 68, 97, 105, 134, 149, 162, 186, 188, 226, 240, 270, 306, 317, 344, 399, 444, 465, 558, 627, 688, 713, 731, 749, 840, 852, 865, 888, 903, 925, 936, 990, 1017, 1031, 1078, 1133, 1161, 1167, 1182, 1184, 1220, 1237, 1246, 1261, 1311, 1332, 1339, 1348, 1447, 1462, 1471, 1482, 1491, 1495, 1498, 1506, 1519, 1534, 1558, 1638, 2963, 2993, 3011, 3022, 3035, 3050, 3100, 3125, 3136, 3138, 3138, 3283, 3319, 3500
Zero-point energy: 138.1 kcal/mol
Entropy at 298.15 K (vibrations below 60 cm^-1 counted as 60): 510.4 J/(mol K)
Rotational constants (GHz): 1.027, 0.464, 0.434

**NCCOC(=O)NCF, C4H9FN2O2**

18
C4H9FN2O2
N 2.3068 -0.4685 -0.3168
C 1.3295 -1.5520 -0.2966
C 0.3977 -1.3741 0.8769
O -0.2972 -0.1158 0.7664
C -1.3950 -0.1306 -0.0015
O -1.8896 -1.1084 -0.5027
N -1.9206 1.1360 -0.1263
C -1.1816 2.3041 0.1598
F -0.2087 2.5484 -0.8106
H 1.8372 0.4128 -0.4848
H 2.9589 -0.5986 -1.0774
H 1.8574 -2.4965 -0.1584
H 0.7319 -1.6374 -1.2096
H 0.9599 -1.2919 1.8022
H -0.3293 -2.1798 0.9332
H -2.6450 1.1901 -0.8209
H -1.8483 3.1608 0.1612
H -0.6639 2.2013 1.1060

Frequencies (harmonic, cm-1): 35, 58, 99, 119, 149, 242, 272, 297, 397, 470, 500, 573, 623, 665, 796, 835, 873, 916, 935, 996, 1032, 1101, 1137, 1150, 1197, 1215, 1304, 1308, 1353, 1360, 1413, 1441, 1448, 1488, 1500, 1513, 1525, 1663, 1812, 3014, 3079, 3097, 3112, 3161, 3184, 3504, 3592, 3644
Zero-point energy: 93.2 kcal/mol
Entropy at 298.15 K (vibrations below 60 cm^-1 counted as 60): 410.3 J/(mol K)
Rotational constants (GHz): 2.153, 1.190, 0.877

**O=C(N[C@@]12CCC[C@@H]1CC2)C1CCCCCC1, C15H25NO**

42
C15H25NO
O 0.2853 -0.9650 -0.4790
C 0.1834 0.2169 -0.1800
N 0.7700 0.7297 0.9311
C 1.4715 -0.0859 1.8971
C 0.5656 -1.0576 2.6584
C 1.4857 -2.2179 3.0404
C 2.3801 -2.3734 1.8042
C 2.6814 -0.9402 1.3895
C 3.6163 -0.1587 2.3458
C 2.4322 0.7334 2.7882
C -0.6524 1.1977 -0.9870
C -2.1268 1.0171 -0.5757
C -2.8675 -0.1334 -1.2608
C -3.5180 0.2821 -2.5791
C -2.5566 0.5678 -3.7274
C -1.4396 1.5661 -3.4238
C -0.3748 1.0053 -2.4787
H 0.6385 1.7044 1.1345
H -0.2053 -1.4153 1.9751
H 0.0842 -0.5779 3.5121
H 2.0883 -1.9534 3.9128
H 0.9380 -3.1259 3.2865
H 1.8187 -2.8638 1.0083
H 3.2839 -2.9507 2.0013
H 2.9106 -0.8296 0.3335
H 4.4258 0.3773 1.8566
H 4.0376 -0.7698 3.1431
H 2.1887 0.7121 3.8497
H 2.5280 1.7714 2.4700
H -0.3598 2.2128 -0.7015
H -2.6623 1.9475 -0.7801
H -2.1576 0.8846 0.5086
H -2.1903 -0.9776 -1.4084
H -3.6554 -0.4818 -0.5906
H -4.2097 -0.5002 -2.8990
H -4.1272 1.1725 -2.3923
H -2.0902 -0.3697 -4.0440
H -3.1376 0.9271 -4.5798
H -1.8587 2.4963 -3.0274
H -0.9583 1.8290 -4.3673
H -0.2591 -0.0634 -2.6661
H 0.5935 1.4600 -2.6986

Frequencies (harmonic, cm-1): 21, 38, 50, 76, 107, 136, 150, 187, 221, 242, 253, 289, 293, 326, 349, 368, 383, 404, 422, 457, 494, 532, 572, 586, 662, 704, 740, 754, 772, 811, 830, 841, 846, 855, 866, 875, 896, 917, 936, 962, 970, 978, 990, 997, 1005, 1018, 1040, 1042, 1064, 1075, 1095, 1118, 1138, 1151, 1162, 1177, 1183, 1211, 1223, 1227, 1233, 1233, 1243, 1255, 1259, 1275, 1284, 1297, 1306, 1318, 1322, 1340, 1341, 1355, 1357, 1370, 1372, 1383, 1396, 1399, 1403, 1418, 1472, 1482, 1487, 1490, 1492, 1494, 1495, 1498, 1509, 1514, 1514, 1532, 1723, 3009, 3012, 3016, 3019, 3026, 3034, 3037, 3037, 3047, 3050, 3052, 3059, 3063, 3066, 3066, 3071, 3081, 3088, 3096, 3100, 3104, 3110, 3117, 3131, 3640
Zero-point energy: 240.3 kcal/mol
Entropy at 298.15 K (vibrations below 60 cm^-1 counted as 60): 530.2 J/(mol K)
Rotational constants (GHz): 1.165, 0.227, 0.217

**O=C(N[C@@]12CCC[C@H]1CC2)C1CCCCCC1, C15H25NO**

42
C15H25NO
O 0.0823 -1.8603 0.6054
C -0.0043 -0.7504 0.1022
N -1.1886 -0.2335 -0.3103
C -2.4395 -0.9689 -0.1366
C -2.8986 -0.8400 1.3037
C -3.4630 0.6294 1.2956
C -3.6927 1.0741 -0.1988
C -3.5562 -0.2735 -0.8859
C -3.0579 -0.9538 -2.1891
C -2.4992 -2.0660 -1.2346
C 1.2066 0.1471 -0.0881
C 2.2332 -0.6036 -0.9354
C 3.5804 0.0903 -1.1254
C 4.4290 0.1118 0.1474
C 4.1827 1.3030 1.0750
C 2.7217 1.7342 1.2192
C 1.7041 0.5943 1.2930
H -1.1984 0.7019 -0.6745
H -3.6918 -1.5568 1.5143
H -2.1045 -0.9761 2.0337
H -2.7634 1.3042 1.7854
H -4.3964 0.6803 1.8530
H -4.6629 1.5459 -0.3371
H -2.9373 1.7967 -0.5113
H -4.4518 -0.8402 -0.6130
H -3.8111 -1.2397 -2.9180
H -2.2525 -0.4174 -2.6853
H -3.2599 -2.8143 -1.0188
H -1.5582 -2.5455 -1.4849
H 0.8975 1.0483 -0.6307
H 2.3989 -1.5782 -0.4712
H 1.7844 -0.7975 -1.9134
H 4.1223 -0.4550 -1.8999
H 3.4410 1.1056 -1.5090
H 4.2465 -0.8191 0.6897
H 5.4878 0.1015 -0.1164
H 4.5837 1.0585 2.0608
H 4.7565 2.1612 0.7180
H 2.4479 2.3834 0.3830
H 2.6374 2.3533 2.1138
H 0.8360 0.9316 1.8651
H 2.1082 -0.2670 1.8293

Frequencies (harmonic, cm-1): 10, 34, 56, 75, 120, 136, 148, 174, 193, 226, 258, 277, 283, 323, 330, 365, 371, 413, 445, 475, 497, 520, 524, 617, 666, 728, 740, 758, 763, 785, 804, 817, 848, 857, 866, 892, 896, 908, 914, 938, 954, 978, 1003, 1014, 1024, 1035, 1041, 1050, 1061, 1068, 1083, 1129, 1145, 1151, 1156, 1182, 1183, 1189, 1211, 1213, 1226, 1237, 1239, 1243, 1249, 1262, 1274, 1294, 1306, 1310, 1317, 1319, 1340, 1346, 1357, 1370, 1376, 1390, 1396, 1405, 1416, 1423, 1485, 1489, 1490, 1492, 1492, 1497, 1502, 1505, 1509, 1513, 1515, 1537, 1732, 2997, 3017, 3019, 3022, 3024, 3027, 3027, 3033, 3051, 3058, 3065, 3066, 3072, 3073, 3076, 3078, 3080, 3084, 3084, 3103, 3118, 3134, 3141, 3157, 3644
Zero-point energy: 240.2 kcal/mol
Entropy at 298.15 K (vibrations below 60 cm^-1 counted as 60): 532.8 J/(mol K)
Rotational constants (GHz): 1.019, 0.238, 0.219

**O=C(Nc1cnn[nH]1)N(CCO)c1ccc2ccn(B(O)O)c2n1, C12H14BN7O4**

38
C12H14BN7O4
O -1.7709 -2.8908 0.3879
C -1.1100 -1.9487 -0.0419
N -0.8289 -1.8137 -1.3761
C -1.3329 -2.6514 -2.3589
C -1.2240 -2.5965 -3.7268
N -1.8944 -3.6630 -4.2429
N -2.4058 -4.3618 -3.2751
N -2.0653 -3.7536 -2.1211
N -0.5680 -0.9951 0.7763
C -0.7719 -1.1443 2.2150
C -2.0454 -0.4569 2.6814
O -3.1685 -0.8176 1.9045
C -0.1476 0.2747 0.3058
C -1.0300 1.0878 -0.4170
C -0.6176 2.3402 -0.8536
C 0.6716 2.7496 -0.5257
C 1.4853 3.9113 -0.7377
C 2.6769 3.6712 -0.1239
N 2.6849 2.4161 0.4764
B 3.7817 1.7928 1.2144
O 3.6538 0.5517 1.7266
O 4.9126 2.5316 1.3435
C 1.4541 1.8489 0.2304
N 1.0908 0.6375 0.6412
H -0.2512 -1.0520 -1.6835
H -0.7204 -1.8801 -4.3493
H -2.3455 -4.0951 -1.2162
H 0.0932 -0.7220 2.7246
H -0.8139 -2.2101 2.4251
H -1.9443 0.6256 2.5927
H -2.1972 -0.6929 3.7392
H -3.0683 -1.7390 1.6396
H -2.0324 0.7294 -0.6013
H -1.2925 2.9763 -1.4087
H 1.2186 4.8055 -1.2727
H 3.5534 4.2907 -0.0523
H 2.7801 0.1791 1.5253
H 5.5900 2.0643 1.8349

Frequencies (harmonic, cm-1): 12, 31, 37, 44, 61, 82, 88, 100, 110, 128, 152, 174, 190, 219, 254, 311, 317, 325, 334, 360, 377, 413, 421, 426, 441, 455, 478, 517, 560, 569, 577, 606, 625, 640, 673, 692, 703, 715, 743, 753, 756, 766, 771, 797, 802, 816, 844, 857, 886, 908, 928, 964, 981, 991, 996, 1030, 1050, 1054, 1078, 1103, 1117, 1122, 1128, 1138, 1152, 1158, 1214, 1226, 1246, 1260, 1285, 1307, 1316, 1326, 1355, 1359, 1370, 1392, 1398, 1414, 1440, 1454, 1474, 1476, 1483, 1485, 1522, 1525, 1556, 1565, 1621, 1640, 1666, 1709, 3017, 3074, 3079, 3139, 3196, 3211, 3257, 3276, 3277, 3627, 3637, 3644, 3764, 3879
Zero-point energy: 181.7 kcal/mol
Entropy at 298.15 K (vibrations below 60 cm^-1 counted as 60): 628.3 J/(mol K)
Rotational constants (GHz): 0.385, 0.131, 0.119